Distorted molecules, computed positions (Å) and forces (eV/Å, ±0.009). Atoms in the order of the SMILES, hydrogens last

CC(C)C[C@@H](C)OC(=O)CB(O)O

Energy above the relaxed shape: 0.353 eV

C1: at (-1.311, 1.238, -1.035); force (0.089, -0.702, 0.313)
C2: at (-0.054, 1.069, -1.872); force (-0.070, 2.229, -1.206)
C3: at (-0.421, 0.650, -3.306); force (0.603, -0.398, -0.251)
C4: at (0.966, 0.147, -1.305); force (0.778, -1.392, -0.228)
C5: at (1.617, 0.492, 0.026); force (0.285, -2.037, -0.477)
C6: at (2.132, 1.873, 0.099); force (0.015, 0.696, 0.560)
O7: at (0.641, 0.344, 1.102); force (0.656, -0.036, 0.102)
C8: at (0.451, -0.880, 1.558); force (-0.662, -2.524, -0.330)
O9: at (0.966, -1.920, 1.087); force (-0.514, 2.255, 0.805)
C10: at (-0.603, -0.946, 2.671); force (1.739, 0.427, 0.038)
B11: at (-1.514, -2.209, 2.634); force (-1.162, -0.284, -0.184)
O12: at (-1.183, -3.351, 1.992); force (0.121, -0.155, -0.020)
O13: at (-2.748, -2.126, 3.251); force (0.452, -0.746, -0.088)
H14: at (-2.047, 1.859, -1.541); force (0.061, 0.119, 0.036)
H15: at (-1.077, 1.640, -0.046); force (-0.201, 0.018, -0.206)
H16: at (-1.760, 0.244, -0.893); force (-0.053, 0.213, 0.085)
H17: at (0.408, 2.093, -1.973); force (-0.296, -0.775, 0.122)
H18: at (-1.172, 1.309, -3.757); force (0.228, -0.086, 0.178)
H19: at (0.482, 0.621, -3.975); force (-0.830, 0.057, 0.639)
H20: at (-0.841, -0.365, -3.273); force (0.038, 0.152, -0.147)
H21: at (0.543, -0.868, -1.254); force (0.011, 0.215, 0.264)
H22: at (1.811, 0.005, -2.011); force (-0.371, 0.364, 0.159)
H23: at (2.423, -0.303, 0.171); force (-0.974, 1.202, 0.109)
H24: at (2.810, 2.106, -0.693); force (0.517, -0.142, -0.574)
H25: at (2.644, 2.019, 1.033); force (0.251, 0.163, 0.403)
H26: at (1.343, 2.609, 0.034); force (-0.359, 0.081, 0.080)
H27: at (-0.003, -1.040, 3.612); force (-0.457, 0.214, -0.478)
H28: at (-1.144, -0.009, 2.706); force (-0.099, 0.095, 0.171)
H29: at (-0.336, -3.260, 1.528); force (-0.038, 0.094, 0.169)
H30: at (-3.177, -3.001, 3.235); force (0.239, 0.682, -0.043)

COC(=O)[C@@H]1C(=O)NC(=O)[C@@H]1Cc1ccccc1

Energy above the relaxed shape: 0.869 eV

C1: at (-2.581, 1.826, -0.754); force (0.420, -1.313, 0.166)
O2: at (-1.439, 0.962, -1.225); force (-1.341, 12.125, -3.421)
C3: at (-1.365, -0.153, -0.876); force (0.585, -8.599, 2.675)
O4: at (-2.155, -0.697, -0.144); force (-0.660, -1.276, 0.923)
C5: at (-0.165, -0.847, -1.483); force (0.271, -0.583, -0.001)
C6: at (-0.715, -1.895, -2.454); force (0.115, 0.013, 0.155)
O7: at (-1.294, -1.688, -3.487); force (-0.062, 0.017, -0.088)
N8: at (-0.448, -3.134, -1.912); force (-0.012, -0.030, -0.035)
C9: at (0.278, -3.105, -0.732); force (-0.010, -0.007, 0.027)
O10: at (0.560, -4.070, -0.070); force (-0.001, 0.011, -0.011)
C11: at (0.671, -1.660, -0.475); force (-0.001, -0.016, -0.076)
C12: at (0.584, -1.302, 1.007); force (-0.032, -0.009, 0.026)
C13: at (0.938, 0.139, 1.267); force (0.017, -0.007, -0.015)
C14: at (0.011, 1.005, 1.844); force (0.003, -0.010, -0.008)
C15: at (0.325, 2.343, 2.064); force (-0.025, -0.025, -0.002)
C16: at (1.574, 2.833, 1.707); force (0.031, 0.029, -0.007)
C17: at (2.512, 1.976, 1.138); force (0.009, -0.018, -0.007)
C18: at (2.195, 0.641, 0.922); force (-0.023, 0.015, 0.011)
H19: at (-3.500, 1.316, -1.027); force (0.068, 0.008, 0.019)
H20: at (-2.510, 1.895, 0.328); force (0.044, -0.056, -0.073)
H21: at (-2.534, 2.810, -1.204); force (0.562, -0.273, -0.294)
H22: at (0.420, -0.118, -2.037); force (-0.002, -0.031, 0.017)
H23: at (-0.782, -3.990, -2.326); force (0.006, 0.022, 0.018)
H24: at (1.716, -1.587, -0.788); force (0.023, -0.013, 0.002)
H25: at (1.262, -1.968, 1.541); force (0.015, 0.004, 0.003)
H26: at (-0.422, -1.505, 1.370); force (0.007, 0.007, -0.017)
H27: at (-0.965, 0.624, 2.117); force (-0.011, -0.012, -0.001)
H28: at (-0.406, 3.000, 2.514); force (-0.006, 0.013, 0.012)
H29: at (1.820, 3.872, 1.874); force (0.004, 0.005, 0.003)
H30: at (3.490, 2.347, 0.866); force (0.001, 0.008, 0.003)
H31: at (2.936, -0.019, 0.487); force (0.005, 0.001, -0.001)

C=C[C@@H](OC/C=C\C(F)F)P(C)C

Energy above the relaxed shape: 0.853 eV

C1: at (-1.555, 1.925, -1.052); force (0.000, -0.045, 0.045)
C2: at (-0.349, 1.728, -0.519); force (0.111, 0.076, 0.457)
C3: at (-0.015, 0.596, 0.404); force (0.110, -0.515, 0.821)
O4: at (1.172, -0.074, -0.020); force (0.031, -0.111, -0.246)
C5: at (0.991, -0.831, -1.210); force (0.039, -0.047, -0.004)
C6: at (0.212, -2.080, -0.927); force (-0.027, 0.022, -0.029)
C7: at (-1.006, -2.391, -1.375); force (0.045, -0.016, 0.028)
C8: at (-1.838, -1.539, -2.265); force (-0.012, 0.026, -0.010)
F9: at (-3.017, -1.256, -1.636); force (-0.005, 0.001, 0.001)
F10: at (-2.162, -2.226, -3.395); force (0.005, -0.003, -0.005)
P11: at (0.256, 1.019, 2.243); force (-2.862, 7.587, -3.717)
C12: at (0.780, -0.350, 2.921); force (2.565, -5.232, 1.992)
C13: at (1.786, 2.091, 1.990); force (-0.176, -0.961, 0.606)
H14: at (-1.757, 2.779, -1.681); force (0.010, 0.003, -0.042)
H15: at (-2.375, 1.246, -0.854); force (-0.008, 0.000, 0.021)
H16: at (0.462, 2.416, -0.732); force (-0.004, 0.003, -0.009)
H17: at (-0.856, -0.108, 0.434); force (-0.036, -0.060, -0.154)
H18: at (1.994, -1.093, -1.543); force (0.014, -0.009, -0.017)
H19: at (0.528, -0.217, -1.985); force (-0.003, 0.010, 0.001)
H20: at (0.700, -2.775, -0.253); force (0.002, -0.013, 0.004)
H21: at (-1.478, -3.321, -1.085); force (-0.001, -0.001, -0.005)
H22: at (-1.388, -0.595, -2.560); force (-0.005, -0.010, 0.003)
H23: at (1.637, -0.760, 2.390); force (0.189, -0.425, 0.171)
H24: at (-0.025, -1.084, 2.931); force (0.051, -0.096, 0.093)
H25: at (1.058, -0.143, 3.954); force (0.019, -0.145, 0.047)
H26: at (2.538, 1.479, 1.497); force (0.194, 0.097, -0.029)
H27: at (1.645, 3.016, 1.433); force (-0.403, -0.188, -0.001)
H28: at (2.131, 2.357, 2.989); force (0.154, 0.050, -0.025)

FC[C@@H]1O[C@H]1c1ccc(F)cc1

Energy above the relaxed shape: 1.066 eV

F1: at (-3.052, 1.630, -1.759); force (0.506, 2.041, -0.418)
C2: at (-2.667, 0.394, -2.063); force (-5.384, -4.032, 4.945)
C3: at (-1.405, -0.030, -1.524); force (2.458, 0.576, -0.464)
O4: at (-1.166, -1.409, -1.251); force (-0.292, 0.184, -0.159)
C5: at (-1.108, -0.481, -0.161); force (-0.237, 0.078, -0.003)
C6: at (0.222, -0.258, 0.457); force (0.049, 0.022, -0.044)
C7: at (0.309, 0.345, 1.708); force (-0.021, 0.009, 0.024)
C8: at (1.546, 0.603, 2.288); force (-0.003, -0.007, -0.010)
C9: at (2.685, 0.238, 1.596); force (-0.027, -0.010, -0.019)
F10: at (3.883, 0.478, 2.149); force (0.017, 0.002, 0.005)
C11: at (2.633, -0.375, 0.356); force (0.020, 0.009, 0.027)
C12: at (1.390, -0.621, -0.212); force (-0.030, -0.020, -0.019)
H13: at (-2.962, 0.052, -2.997); force (0.157, 0.067, -2.184)
H14: at (-3.514, -0.291, -1.340); force (2.103, 1.265, -1.932)
H15: at (-0.614, 0.470, -2.072); force (0.708, -0.195, 0.262)
H16: at (-1.942, -0.558, 0.528); force (-0.029, -0.008, -0.032)
H17: at (-0.595, 0.620, 2.237); force (0.008, -0.005, -0.007)
H18: at (1.633, 1.070, 3.257); force (-0.002, 0.009, 0.017)
H19: at (3.550, -0.652, -0.142); force (0.002, -0.004, -0.004)
H20: at (1.319, -1.114, -1.171); force (-0.003, 0.017, 0.012)